**Conformers of C=CC#C[C@]1(C=C)C[C@](O)(C#N)[C@@H](C)[C@@H](Cl)[C@H]1Sc1nnsn1, calculated (isolated molecules, atoms numbered as in the SMILES, hydrogens last, ±0.4 kJ/mol)**

conformer,shape,ΔE (kJ/mol)
1,C4-C5-C6-C7 -97°; C8-C9-O10-H32 61°; C15-C17-S18-C19 -133°; C17-S18-C19-N20 -164°; C4 on C5 equatorial; C6 on C5 axial; O10 on C9 axial; C11 on C9 equatorial; C14 on C13 equatorial; Cl16 on C15 axial; S18 on C17 equatorial,0.0
2,C4-C5-C6-C7 -97°; C8-C9-O10-H32 60°; C15-C17-S18-C19 -136°; C17-S18-C19-N20 27°; C4 on C5 equatorial; C6 on C5 axial; O10 on C9 axial; C11 on C9 equatorial; C14 on C13 equatorial; Cl16 on C15 axial; S18 on C17 equatorial,0.9
3,C4-C5-C6-C7 10°; C8-C9-O10-H32 171°; C15-C17-S18-C19 -79°; C17-S18-C19-N20 5°; C4 on C5 equatorial; C6 on C5 axial; O10 on C9 axial; C11 on C9 equatorial; C14 on C13 equatorial; Cl16 on C15 axial; S18 on C17 equatorial,3.1
4,C4-C5-C6-C7 10°; C8-C9-O10-H32 169°; C15-C17-S18-C19 -77°; C17-S18-C19-N20 3°; C4 on C5 equatorial; C6 on C5 axial; O10 on C9 axial; C11 on C9 equatorial; C14 on C13 equatorial; Cl16 on C15 axial; S18 on C17 equatorial,3.5
5,C4-C5-C6-C7 -123°; C8-C9-O10-H32 -69°; C15-C17-S18-C19 -141°; C17-S18-C19-N20 3°; C4 on C5 axial; C6 on C5 equatorial; O10 on C9 equatorial; C11 on C9 axial; C14 on C13 axial; Cl16 on C15 equatorial; S18 on C17 axial,6.5